# Calculated bond lengths and angles (isolated molecules, atoms numbered as in the SMILES, hydrogens last)

## CCc1cc(-c2ccccc2)n[nH]1

bond: length (Å)
C1-C2: 1.529
C2-C3: 1.491
C3:C4: 1.377
C4:C5: 1.416
C5-C6: 1.468
C6:C7: 1.395
C7:C8: 1.390
C8:C9: 1.390
C9:C10: 1.392
C10:C11: 1.388
C5:N12: 1.333
N12:N13: 1.344
N13:C3: 1.354
C11:C6: 1.398
C1-H14: 1.088
C1-H15: 1.089
C1-H16: 1.089
C2-H17: 1.089
C2-H18: 1.092
C4-H19: 1.075
C7-H20: 1.081
C8-H21: 1.081
C9-H22: 1.081
C10-H23: 1.081
C11-H24: 1.080
N13-H25: 1.003

angle: value (degrees)
C1-C2-C3: 112.5
C2-C3-C4: 132.0
C2-C3-N13: 122.5
C4-C3-N13: 105.5
C3-C4-C5: 105.4
C4-C5-C6: 128.5
C4-C5-N12: 110.9
C6-C5-N12: 120.6
C5-C6-C7: 120.6
C5-C6-C11: 120.5
C7-C6-C11: 118.9
C6-C7-C8: 120.7
C7-C8-C9: 120.1
C8-C9-C10: 119.5

## CO[C@@H]1[C@@H](C(C)=O)NC[C@@H]2S[C@]21Cl

bond: length (Å)
C1-O2: 1.417
O2-C3: 1.394
C3-C4: 1.584
C4-C5: 1.528
C5-C6: 1.497
C5=O7: 1.212
C4-N8: 1.465
N8-C9: 1.476
C9-C10: 1.510
C10-S11: 1.822
S11-C12: 1.798
C12-Cl13: 1.780
C12-C3: 1.511
C12-C10: 1.490
C1-H14: 1.085
C1-H15: 1.093
C1-H16: 1.092
C3-H17: 1.097
C4-H18: 1.089
C6-H19: 1.091
C6-H20: 1.085
C6-H21: 1.089
N8-H22: 1.014
C9-H23: 1.086
C9-H24: 1.085
C10-H25: 1.086

angle: value (degrees)
C1-O2-C3: 112.1
O2-C3-C4: 107.1
O2-C3-C12: 117.5
C4-C3-C12: 102.3
C3-C4-C5: 107.2
C3-C4-N8: 117.9
C5-C4-N8: 107.1
C4-C5-C6: 117.2
C4-C5-O7: 119.7
C6-C5-O7: 123.1
C4-N8-C9: 120.0
N8-C9-C10: 101.3
C9-C10-S11: 145.1
C9-C10-C12: 110.4

## CO[C@@H]1[C@@H](C(C)=O)NC[C@H]2S[C@@]12Cl

bond: length (Å)
C1-O2: 1.419
O2-C3: 1.404
C3-C4: 1.526
C4-C5: 1.529
C5-C6: 1.501
C5=O7: 1.211
C4-N8: 1.456
N8-C9: 1.451
C9-C10: 1.514
C10-S11: 1.823
S11-C12: 1.807
C12-Cl13: 1.761
C12-C3: 1.547
C12-C10: 1.484
C1-H14: 1.091
C1-H15: 1.092
C1-H16: 1.086
C3-H17: 1.091
C4-H18: 1.095
C6-H19: 1.089
C6-H20: 1.085
C6-H21: 1.091
N8-H22: 1.015
C9-H23: 1.093
C9-H24: 1.089
C10-H25: 1.083

angle: value (degrees)
C1-O2-C3: 113.4
O2-C3-C4: 105.2
O2-C3-C12: 113.2
C4-C3-C12: 110.6
C3-C4-C5: 110.4
C3-C4-N8: 116.2
C5-C4-N8: 107.7
C4-C5-C6: 115.9
C4-C5-O7: 121.1
C6-C5-O7: 123.0
C4-N8-C9: 110.4
N8-C9-C10: 113.6
C9-C10-S11: 117.0
C9-C10-C12: 119.2